## Computed enthalpies of homolysis (gas phase, 298.15 K, ±2 kJ/mol)

### C=Cc1c(C)cccc1SC

bond: radicals formed, enthalpy of homolysis (kJ/mol)
C-H: C=Cc1c(SC)[c]ccc1C + [H], 474.3
C-H: C=Cc1c(C)c[c]cc1SC + [H], 471.1
C-H: C=Cc1c(C)[c]ccc1SC + [H], 470.0
C-C: [CH]=C + CSc1[c]c(C)ccc1, 468.6
C-H: [CH]=Cc1c(C)cccc1SC + [H], 458.1
C-C: C=Cc1[c]cccc1SC + [CH3], 419.9
C-H: C=[C]c1c(C)cccc1SC + [H], 415.3
C-H: [CH2]Sc1cccc(C)c1C=C + [H], 394.0
C-H: [CH2]c1cccc(SC)c1C=C + [H], 374.5
C-S: C=Cc1[c]cccc1C + C[S], 348.6
C-S: C=Cc1c(C)cccc1[S] + [CH3], 279.8

### CCCNC(=O)c1cccc(C(C)=O)c1

C-H: CCCNC(=O)c1c[c]cc(C(C)=O)c1 + [H], 472.8
C-H: CCCNC(=O)c1cc[c]c(C(C)=O)c1 + [H], 468.9
C-H: CCCNC(=O)c1[c]c(C(C)=O)ccc1 + [H], 466.0
C-H: CCCNC(=O)c1[c]ccc(C(C)=O)c1 + [H], 464.4
N-H: CCC[N]C(=O)c1cccc(C(C)=O)c1 + [H], 445.3
C-C: CCCN[C]=O + CC(=O)c1c[c]ccc1, 424.5
C-H: [CH2]CCNC(=O)c1cccc(C(C)=O)c1 + [H], 424.2
C-H: C[CH]CNC(=O)c1cccc(C(C)=O)c1 + [H], 415.8
C-C: CCCNC(=O)c1c[c]ccc1 + C[C]=O, 411.5
C-N: CCC[NH] + CC(=O)c1cccc([C]=O)c1, 405.9
C-H: [CH2]C(=O)c1cccc(C(=O)NCCC)c1 + [H], 404.3
C-N: [CH2]CC + CC(=O)c1cccc(C([NH])=O)c1, 398.4
C-H: CC[CH]NC(=O)c1cccc(C(C)=O)c1 + [H], 388.8
C-C: [CH3] + [CH2]CNC(=O)c1cccc(C(C)=O)c1, 378.3
C-C: CCCNC(=O)c1cccc([C]=O)c1 + [CH3], 357.6
C-C: [CH2]C + [CH2]NC(=O)c1cccc(C(C)=O)c1, 344.9